Reaction thermochemistry (computed, isolated molecules, 298.15 K, machine-learned potential, ±0.5 kcal/mol)

reaction: type; heat of reaction (kcal/mol); Gibbs energy of reaction (kcal/mol)
- Nc1ccc(CO)o1 = Nc1ccc(C=O)o1 + [H][H]: loss of hydrogen from the alcohol; 12.9; 5.0